## Calculated conformers (gas phase, atoms numbered as in the SMILES, hydrogens last, machine-learned potential, ±0.4 kJ/mol)

### COC[C@H]1CC[C@@H](Cc2ccccc2)C1=O

conformer: shape, energy above the lowest (kJ/mol)
1: C1-O2-C3-C4 -172°; O2-C3-C4-C5 -52°; C6-C7-C8-C9 56°; C7-C8-C9-C10 -90°, 0.00
2: C1-O2-C3-C4 180°; O2-C3-C4-C5 65°; C6-C7-C8-C9 55°; C7-C8-C9-C10 -93°, 2.62
3: C1-O2-C3-C4 -178°; O2-C3-C4-C5 65°; C6-C7-C8-C9 54°; C7-C8-C9-C10 -94°, 2.90
4: C1-O2-C3-C4 -174°; O2-C3-C4-C5 -55°; C6-C7-C8-C9 -64°; C7-C8-C9-C10 -80°, 2.98
5: C1-O2-C3-C4 -173°; O2-C3-C4-C5 -50°; C6-C7-C8-C9 51°; C7-C8-C9-C10 -95°, 5.98

### COC[C@H]1CC[C@H](N(C)C)C1=O

1: C1-O2-C3-C4 -173°; O2-C3-C4-C5 -55°; C6-C7-N8-C9 -74°, 0.00
2: C1-O2-C3-C4 -172°; O2-C3-C4-C5 -55°; C6-C7-N8-C9 171°, 0.00
3: C1-O2-C3-C4 -176°; O2-C3-C4-C5 -51°; C6-C7-N8-C9 54°, 0.73
4: C1-O2-C3-C4 179°; O2-C3-C4-C5 63°; C6-C7-N8-C9 -74°, 2.62
5: C1-O2-C3-C4 180°; O2-C3-C4-C5 64°; C6-C7-N8-C9 173°, 3.06

### COC[C@H]1CC[C@@H](N(C)C)C1=O

1: C1-O2-C3-C4 -174°; O2-C3-C4-C5 -54°; C6-C7-N8-C9 73°, 0.00
2: C1-O2-C3-C4 -179°; O2-C3-C4-C5 65°; C6-C7-N8-C9 -174°, 2.58
3: C1-O2-C3-C4 -174°; O2-C3-C4-C5 -52°; C6-C7-N8-C9 -49°, 2.67
4: C1-O2-C3-C4 -174°; O2-C3-C4-C5 -55°; C6-C7-N8-C9 61°, 3.28
5: C1-O2-C3-C4 180°; O2-C3-C4-C5 66°; C6-C7-N8-C9 -159°, 4.61

### COC[C@H]1CC[C@@H](O)C1=O

1: C1-O2-C3-C4 -175°; O2-C3-C4-C5 -52°; C6-C7-O8-H22 134°; hydrogen bond O8-H···O10 2.21 Å, 0.00
2: C1-O2-C3-C4 -178°; O2-C3-C4-C5 68°; C6-C7-O8-H22 137°; hydrogen bond O8-H···O10 2.22 Å, 2.59
3: C1-O2-C3-C4 75°; O2-C3-C4-C5 63°; C6-C7-O8-H22 137°; hydrogen bond O8-H···O10 2.22 Å, 6.34
4: C1-O2-C3-C4 -174°; O2-C3-C4-C5 -58°; C6-C7-O8-H22 80°; hydrogen bond O8-H···O2 1.98 Å, 6.77
5: C1-O2-C3-C4 180°; O2-C3-C4-C5 65°; C6-C7-O8-H22 166°, 8.64

### COC[C@H]1CC[C@@H](OC(F)(F)F)C1=O

1: C1-O2-C3-C4 -173°; O2-C3-C4-C5 -53°; C6-C7-O8-C9 -98°; C7-O8-C9-F10 177°, 0.00
2: C1-O2-C3-C4 -179°; O2-C3-C4-C5 67°; C6-C7-O8-C9 -95°; C7-O8-C9-F10 178°, 3.83
3: C1-O2-C3-C4 -172°; O2-C3-C4-C5 -53°; C6-C7-O8-C9 -100°; C7-O8-C9-F10 -62°, 6.36
4: C1-O2-C3-C4 179°; O2-C3-C4-C5 65°; C6-C7-O8-C9 -127°; C7-O8-C9-F10 -60°, 6.91
5: C1-O2-C3-C4 -173°; O2-C3-C4-C5 -55°; C6-C7-O8-C9 -151°; C7-O8-C9-F10 -59°, 7.18

### COC[C@H]1CC[C@@H]([S@](C)=O)C1=O

1: C1-O2-C3-C4 -180°; O2-C3-C4-C5 63°; C6-C7-S8-C9 180°, 0.00
2: C1-O2-C3-C4 -178°; O2-C3-C4-C5 -59°; C6-C7-S8-C9 144°, 2.33
3: C1-O2-C3-C4 -176°; O2-C3-C4-C5 -55°; C6-C7-S8-C9 69°, 3.46
4: C1-O2-C3-C4 69°; O2-C3-C4-C5 57°; C6-C7-S8-C9 -178°, 3.92
5: C1-O2-C3-C4 173°; O2-C3-C4-C5 161°; C6-C7-S8-C9 -177°, 4.86